Computed vibrations (gas phase, harmonic):

C/C=C/OCP(C)C, C6H13OP

Frequencies (harmonic, cm-1): 44, 88, 124, 155, 182, 187, 202, 207, 262, 279, 332, 334, 384, 619, 687, 731, 782, 786, 807, 844, 910, 939, 948, 967, 972, 1011, 1066, 1136, 1216, 1256, 1314, 1317, 1324, 1342, 1367, 1424, 1464, 1472, 1473, 1484, 1486, 1490, 1508, 1712, 3000, 3032, 3037, 3038, 3049, 3092, 3114, 3126, 3126, 3133, 3133, 3187, 3191
Zero-point energy: 4.891 eV
Entropy at 298.15 K (vibrations below 60 cm^-1 counted as 60): 427.8 J/(mol K)
Rotational constants (GHz): 4.168, 0.689, 0.674

CC/C=C\OCC(C)(C)C, C9H18O

Frequencies (harmonic, cm-1): 18, 28, 57, 98, 128, 198, 217, 249, 262, 264, 276, 303, 332, 343, 409, 419, 493, 532, 677, 753, 774, 804, 891, 935, 946, 951, 957, 960, 966, 1015, 1047, 1067, 1087, 1097, 1143, 1183, 1238, 1260, 1279, 1303, 1312, 1328, 1346, 1399, 1402, 1403, 1412, 1428, 1453, 1485, 1492, 1494, 1496, 1503, 1506, 1512, 1513, 1520, 1529, 1723, 2986, 3024, 3028, 3032, 3032, 3033, 3036, 3091, 3098, 3101, 3102, 3108, 3114, 3119, 3123, 3126, 3148, 3180
Zero-point energy: 6.924 eV
Entropy at 298.15 K (vibrations below 60 cm^-1 counted as 60): 466.2 J/(mol K)
Rotational constants (GHz): 2.676, 0.548, 0.519